**Calculated conformers of N[C@@H](CCO)c1c(S(N)(=O)=O)ccnc1C(F)(F)F (isolated molecules, atoms numbered as in the SMILES, hydrogens last, ±0.1 kcal/mol)**

conformer	shape	ΔE (kcal/mol)
1	H20-N1-C2-C3 -82°; N1-C2-C3-C4 -76°; C2-C3-C4-O5 -66°; C3-C4-O5-H27 169°; N1-C2-C6-C7 104°; hydrogen bond N9-H···O5 1.98 Å	0.00
2	H20-N1-C2-C3 97°; N1-C2-C3-C4 -66°; C2-C3-C4-O5 -75°; C3-C4-O5-H27 40°; N1-C2-C6-C7 -44°; hydrogen bond N1-H···O11 2.22 Å; hydrogen bond N9-H···N1 2.12 Å	3.03
3	H20-N1-C2-C3 169°; N1-C2-C3-C4 -74°; C2-C3-C4-O5 -63°; C3-C4-O5-H27 173°; N1-C2-C6-C7 136°; hydrogen bond N9-H···O5 1.95 Å	3.50
4	H20-N1-C2-C3 80°; N1-C2-C3-C4 64°; C2-C3-C4-O5 177°; C3-C4-O5-H27 177°; N1-C2-C6-C7 -38°; hydrogen bond N1-H···O10 2.15 Å; hydrogen bond N9-H···N1 2.03 Å	3.63
5	H20-N1-C2-C3 80°; N1-C2-C3-C4 64°; C2-C3-C4-O5 -179°; C3-C4-O5-H27 -65°; N1-C2-C6-C7 -37°; hydrogen bond N1-H···O10 2.14 Å; hydrogen bond N9-H···N1 2.03 Å	4.28